Isomers of C19H29N3O2, calculated (gas phase, 298.15 K, machine-learned potential, ±4 kJ/mol)

{"isomer": "CCC(C)(C)[C@H]1[C@H](C)[C@H]2C[C@@H](COc3cnc(/C=N\\O)cn3)C[C@H]21", "relative_enthalpy_kj_per_mol": 329}
{"isomer": "N[C@H]1[C@H]2OCCCNC[C@H]2C[C@H]1OC[C@@H]1CNc2ccccc2C1", "relative_enthalpy_kj_per_mol": 179}
{"isomer": "CC(C)[C@H](C)[C@@H](C)c1cc2nc[nH]c2c2c1OCC[C@@]2(O)N(C)C", "relative_enthalpy_kj_per_mol": 64}
{"isomer": "CO[C@H]1[C@H](CO)C[C@H]1CN[C@@H]1CNCC[C@@H]1/C=N/c1ccccc1", "relative_enthalpy_kj_per_mol": 291}
{"isomer": "N[C@H](NC[C@]12CCOC[C@H]1C[C@H]1CCCO[C@@H]1C2)c1cccnc1", "relative_enthalpy_kj_per_mol": 160}
{"isomer": "CC(=O)Nc1cn[nH]c1[C@H](C)CC(=O)[C@H]1CC[C@@H]2CCCC[C@H]2C1", "relative_enthalpy_kj_per_mol": 0}
{"isomer": "C[C@H]1CC[C@]2(/C=N/OC(=O)c3ccn[nH]3)CCC[C@H](C(C)(C)C)[C@H]12", "relative_enthalpy_kj_per_mol": 224}
{"isomer": "C#CC[C@]1(N(C)C)[C@H]2N[C@H]2CCC[C@@]1(OCC)N(C)c1ccoc1", "relative_enthalpy_kj_per_mol": 630}
{"isomer": "C=C(O)[C@H]1[C@H](N)[C@@H](C(=O)Nc2ccc(CC)cc2)[C@H](C)[C@@]1(C)NC", "relative_enthalpy_kj_per_mol": 55}